Enthalpies of isomers of C13H11NO4, computed (isolated molecules, 298.15 K, from a machine-learned potential, ±1.2 kJ/mol):

| isomer | ΔH relative to the lowest isomer listed (kJ/mol) |
| --- | --- |
| COC(=O)[C@H]1COC(=O)[C@@H]1c1ccc(C#N)cc1 | 0 |
| COC(=O)[C@H]1COC(=O)[C@H]1c1ccc(C#N)cc1 | 6 |